## Calculated tautomeric equilibria (isolated molecules, 298.15 K, machine-learned potential, ±0.6 kcal/mol)

tautomer A: tautomer B | ΔH (A to B) (kcal/mol) | ΔG (A to B) (kcal/mol)
N#CCOC1=CC=CC(=O)C1: N#CCOc1cccc(O)c1 | -15.1 | -14.4
N#Cc1cccc(OC=C(O)O)c1: N#Cc1cccc(OCC(=O)O)c1 | -23.1 | -22.6
N#Cc1cccc(OC=[N+]([O-])O)c1: N#Cc1cccc(OC[N+](=O)[O-])c1 | -14.3 | -14.0
NC(O)=COc1cccc(Br)c1: NC(=O)COc1cccc(Br)c1 | -24.5 | -24.3
N=C(O)COc1cccc(Br)c1: NC(=O)COc1cccc(Br)c1 | -12.1 | -12.1
N=C(O)COc1cccc(C(N)=O)c1: NC(=O)COc1cccc(C(N)=O)c1 | -12.1 | -12.0
N=C(O)COc1cccc(C(=N)O)c1: NC(=O)COc1cccc(C(N)=O)c1 | -24.1 | -24.3
N=C(O)c1cccc(OCC(N)=O)c1: NC(=O)COc1cccc(C(N)=O)c1 | -11.8 | -12.0
NC(=O)c1cccc(OC=C(N)O)c1: NC(=O)COc1cccc(C(N)=O)c1 | -23.8 | -23.5
NC(O)=COc1cccc(CO)c1: NC(=O)COc1cccc(CO)c1 | -24.0 | -23.9
N=C(O)COc1cccc(CO)c1: NC(=O)COc1cccc(CO)c1 | -11.8 | -12.0